Computed acidities of NCCOC(=S)CC(=O)O (gas phase, 298.15 K, machine-learned potential, ±0.02 eV)

| ion formed | atom | deprotonation enthalpy (eV) |
| --- | --- | --- |
| NCCOC(=S)CC(=O)[O-] | O | 14.346 |
| NCCOC(=S)[CH-]C(=O)O | C | 14.451 |
| [NH-]CCOC(=S)CC(=O)O | N | 16.837 |